## Conformers, computed (isolated molecules, atoms numbered as in the SMILES, hydrogens last, machine-learned potential, ±0.4 kJ/mol)

### C=C[C@H](CC(C)=O)N/C=C\CCl

conformer,shape,energy above the lowest (kJ/mol)
1,C1-C2-C3-C4 118°; C2-C3-C4-C5 68°; C3-C4-C5-C6 -171°; C2-C3-N8-C9 -73°; C3-N8-C9-C10 166°,0.0
2,C1-C2-C3-C4 -113°; C2-C3-C4-C5 175°; C3-C4-C5-C6 -171°; C2-C3-N8-C9 -56°; C3-N8-C9-C10 -146°; hydrogen bond N8-H···O7 2.17 Å,2.3
3,C1-C2-C3-C4 -108°; C2-C3-C4-C5 -65°; C3-C4-C5-C6 176°; C2-C3-N8-C9 -164°; C3-N8-C9-C10 -129°; hydrogen bond N8-H···O7 2.16 Å,4.4
4,C1-C2-C3-C4 -101°; C2-C3-C4-C5 68°; C3-C4-C5-C6 -127°; C2-C3-N8-C9 -168°; C3-N8-C9-C10 -158°,8.0
5,C1-C2-C3-C4 5°; C2-C3-C4-C5 65°; C3-C4-C5-C6 50°; C2-C3-N8-C9 -162°; C3-N8-C9-C10 -157°,9.3

### CP(C)c1cc(Br)nc2ccc3ccccc3c12

conformer,shape,energy above the lowest (kJ/mol)
1,C1-P2-C4-C5 16°,0.0
2,C1-P2-C4-C5 -40°,15.6
3,C1-P2-C4-C5 -150°,32.6

### NS(=O)(=O)c1ccc2c(c1)NCCC2

conformer,shape,energy above the lowest (kJ/mol)
1,H15-N1-S2-O3 -50°; N1-S2-C5-C6 -88°,0.0
2,H15-N1-S2-O3 -2°; N1-S2-C5-C6 87°,1.4
3,H15-N1-S2-O3 -132°; N1-S2-C5-C6 84°,5.1

### OCCc1ccccc1/C=N/c1ccccc1

conformer,shape,energy above the lowest (kJ/mol)
1,H18-O1-C2-C3 -31°; O1-C2-C3-C4 -59°; C2-C3-C4-C5 -84°; C8-C9-C10-N11 156°; C10-N11-C12-C13 -41°; hydrogen bond O1-H···N11 1.91 Å,0.0
2,H18-O1-C2-C3 62°; O1-C2-C3-C4 -149°; C2-C3-C4-C5 -104°; C8-C9-C10-N11 171°; C10-N11-C12-C13 -45°,5.8
3,H18-O1-C2-C3 59°; O1-C2-C3-C4 -61°; C2-C3-C4-C5 97°; C8-C9-C10-N11 -2°; C10-N11-C12-C13 -138°,7.8
4,H18-O1-C2-C3 -169°; O1-C2-C3-C4 69°; C2-C3-C4-C5 -95°; C8-C9-C10-N11 170°; C10-N11-C12-C13 -45°,11.1
5,H18-O1-C2-C3 172°; O1-C2-C3-C4 -66°; C2-C3-C4-C5 96°; C8-C9-C10-N11 4°; C10-N11-C12-C13 -136°,14.3

### COC(=O)/C=C(/O)CC=O

conformer,shape,energy above the lowest (kJ/mol)
1,C1-O2-C3-O4 0°; O2-C3-C5-C6 -180°; C5-C6-O7-H15 -180°; C5-C6-C8-C9 180°; C6-C8-C9-O10 -1°; hydrogen bond O7-H···O10 1.75 Å,0.0
2,C1-O2-C3-O4 0°; O2-C3-C5-C6 178°; C5-C6-O7-H15 166°; C5-C6-C8-C9 -157°; C6-C8-C9-O10 -13°; hydrogen bond O7-H···O10 1.78 Å,0.3
3,C1-O2-C3-O4 -1°; O2-C3-C5-C6 179°; C5-C6-O7-H15 -4°; C5-C6-C8-C9 76°; C6-C8-C9-O10 13°,7.9
4,C1-O2-C3-O4 0°; O2-C3-C5-C6 -174°; C5-C6-O7-H15 1°; C5-C6-C8-C9 -81°; C6-C8-C9-O10 -132°,8.5

### COC(=O)/C=C(\O)CC=O

conformer,shape,energy above the lowest (kJ/mol)
1,C1-O2-C3-O4 0°; O2-C3-C5-C6 180°; C5-C6-O7-H15 0°; C5-C6-C8-C9 -112°; C6-C8-C9-O10 136°; hydrogen bond O7-H···O4 1.71 Å,0.0
2,C1-O2-C3-O4 0°; O2-C3-C5-C6 180°; C5-C6-O7-H15 0°; C5-C6-C8-C9 -116°; C6-C8-C9-O10 -148°; hydrogen bond O7-H···O4 1.72 Å,2.3
3,C1-O2-C3-O4 0°; O2-C3-C5-C6 0°; C5-C6-O7-H15 -1°; C5-C6-C8-C9 -114°; C6-C8-C9-O10 -145°,20.6